**Isomers, calculated (isolated molecules, 298.15 K)**

**C4H11NS (±1.2 kJ/mol)**

isomer	ΔH relative to the lowest isomer listed (kJ/mol)
CCNCSC	36.3
CCCNCS	28.8
CC[C@H](N)CS	0.0

**C9H14O (±1.9 kJ/mol)**

isomer	ΔH relative to the lowest isomer listed (kJ/mol)
C#CC[C@H]1CC[C@@H]1COC	258.6
C=CC[C@@H]1[C@H]2[C@H](CCO)[C@@H]12	253.9
C=CCOC/C=C/C(=C)C	173.3
CC(C)/C=C/C=C/[C@H]1CO1	170.5
CCC1=CCC[C@H]1[C@@H]1CO1	119.2
C=C[C@H]1CCC(=O)[C@@H](C)C1	0.0

**C7H7NO (±0.8 kJ/mol)**

isomer	ΔH relative to the lowest isomer listed (kJ/mol)
N#C/C(=C\C=O)C1CC1	0.1
N#C/C(=C/C=O)C1CC1	0.0

**C12H16N8O2S (±1.4 kJ/mol)**

isomer	ΔH relative to the lowest isomer listed (kJ/mol)
CO[C@H]1CCC[C@H](/N=C\n2nnc(C(=O)Nc3ncsn3)n2)C1	10.7
CO[C@H]1CCC[C@@H](/N=C\n2nnc(C(=O)Nc3ncsn3)n2)C1	6.7
CO[C@H]1CCC[C@H](/N=C/n2nnc(C(=O)Nc3ncsn3)n2)C1	1.2
CO[C@H]1CCC[C@@H](/N=C/n2nnc(C(=O)Nc3ncsn3)n2)C1	0.0

**C9H10F3NO2S (±3 kJ/mol)**

isomer	ΔH relative to the lowest isomer listed (kJ/mol)
CO/C(Cc1cccs1)=N/COC(F)(F)F	65.3
CC(C)(C)C(=O)c1ncsc1OC(F)(F)F	32.8
Cc1cccc(S(=O)(=O)NCC(F)(F)F)c1	0.0

**C7H11NO2 (±0.8 kJ/mol)**

isomer	ΔH relative to the lowest isomer listed (kJ/mol)
C=C(C)[C@H]1O[C@@H]1NC(C)=O	3.8
C=C(C)[C@H]1O[C@H]1NC(C)=O	0.0

**C14H14F3N (±1.2 kJ/mol)**

isomer	ΔH relative to the lowest isomer listed (kJ/mol)
FC(F)(F)c1ccc(/C=C\C=N/C2CCC2)cc1	27.7
FC(F)(F)c1ccc(/C=C/C=N\C2CCC2)cc1	15.1
FC(F)(F)c1ccc(/C=C\C=N\C2CCC2)cc1	12.4
FC(F)(F)c1ccc(/C=C/C=N/C2CCC2)cc1	0.0

**C6H7BrF3NO (±2 kJ/mol)**

isomer	ΔH relative to the lowest isomer listed (kJ/mol)
CC(=O)[C@H]1CN(C(F)(F)F)[C@@H]1Br	116.2
O=C1C[C@H](C(F)(F)F)CCN1Br	68.2
N#CCCC[C@H](Br)OC(F)(F)F	60.0
O=C1C[C@H](Br)CCN1C(F)(F)F	0.0